# Vibrations, computed (isolated molecules, harmonic)

## CC(C)(C)C(=O)CCC(N)=O, C8H15NO2

Harmonic vibrations (cm^-1): 29, 39, 43, 80, 183, 202, 217, 255, 273, 280, 320, 328, 358, 371, 376, 434, 480, 521, 552, 593, 601, 683, 736, 815, 848, 950, 956, 960, 968, 986, 1013, 1047, 1064, 1100, 1119, 1207, 1238, 1250, 1270, 1304, 1316, 1393, 1402, 1404, 1431, 1433, 1448, 1467, 1484, 1489, 1492, 1506, 1512, 1525, 1634, 1754, 1766, 3032, 3035, 3040, 3051, 3063, 3105, 3110, 3112, 3115, 3119, 3122, 3127, 3138, 3597, 3731
Zero-point energy: 592.1 kJ/mol
Entropy at 298.15 K (vibrations below 60 cm^-1 counted as 60): 467.0 J/(mol K)
Rotational constants (GHz): 2.033, 0.639, 0.635

## Nc1ccc([C@@H]2COC(=O)[C@@H]2[SiH3])cc1, C10H13NO2Si

Harmonic vibrations (cm^-1): 41, 58, 59, 138, 150, 160, 187, 225, 279, 285, 293, 389, 415, 420, 447, 507, 531, 554, 600, 622, 648, 665, 702, 719, 750, 790, 824, 834, 848, 853, 921, 937, 952, 957, 966, 968, 979, 998, 1034, 1068, 1082, 1103, 1148, 1157, 1192, 1206, 1208, 1231, 1248, 1287, 1310, 1327, 1360, 1382, 1398, 1475, 1526, 1561, 1631, 1658, 1676, 1828, 2250, 2272, 2280, 3024, 3057, 3086, 3136, 3166, 3171, 3183, 3187, 3568, 3671
Zero-point energy: 555.2 kJ/mol
Entropy at 298.15 K (vibrations below 60 cm^-1 counted as 60): 478.4 J/(mol K)
Rotational constants (GHz): 1.115, 0.401, 0.369

## C(=N/[C@@H]1CCCC[C@@H]2[C@@H]3CCC[C@H]3[C@@H]21)/N1CCOC1, C16H26N2O

Harmonic vibrations (cm^-1): 31, 38, 49, 90, 100, 117, 128, 140, 166, 204, 234, 238, 270, 280, 313, 324, 346, 366, 398, 490, 521, 525, 562, 576, 606, 651, 674, 701, 733, 755, 783, 812, 842, 854, 862, 880, 892, 910, 918, 933, 952, 967, 979, 981, 985, 988, 1006, 1021, 1037, 1055, 1083, 1098, 1100, 1113, 1116, 1119, 1142, 1145, 1163, 1167, 1196, 1205, 1209, 1215, 1222, 1228, 1238, 1246, 1248, 1253, 1267, 1272, 1289, 1296, 1298, 1305, 1315, 1319, 1330, 1341, 1353, 1362, 1377, 1384, 1387, 1391, 1400, 1407, 1415, 1417, 1436, 1440, 1489, 1491, 1495, 1504, 1508, 1516, 1517, 1517, 1529, 1540, 1703, 2980, 2997, 2997, 3015, 3016, 3018, 3024, 3031, 3032, 3037, 3046, 3048, 3049, 3052, 3055, 3064, 3072, 3075, 3091, 3092, 3093, 3094, 3106, 3120, 3138, 3145
Zero-point energy: 1070.0 kJ/mol
Entropy at 298.15 K (vibrations below 60 cm^-1 counted as 60): 552.6 J/(mol K)
Rotational constants (GHz): 0.727, 0.205, 0.173

## C(=N/[C@@H]1CCCC[C@@H]2[C@H]3CCC[C@H]3[C@H]21)/N1CCOC1, C16H26N2O

Harmonic vibrations (cm^-1): 29, 43, 48, 78, 97, 105, 142, 148, 166, 205, 235, 246, 266, 284, 310, 329, 354, 373, 399, 470, 487, 509, 551, 568, 600, 673, 677, 686, 744, 776, 796, 823, 853, 865, 874, 886, 909, 912, 916, 935, 947, 962, 975, 979, 986, 1002, 1003, 1020, 1050, 1062, 1070, 1094, 1100, 1103, 1113, 1116, 1133, 1144, 1160, 1165, 1181, 1196, 1204, 1211, 1215, 1225, 1241, 1247, 1252, 1259, 1274, 1282, 1293, 1300, 1306, 1308, 1322, 1326, 1328, 1340, 1346, 1362, 1363, 1370, 1371, 1384, 1387, 1389, 1404, 1417, 1428, 1439, 1488, 1488, 1493, 1494, 1497, 1508, 1510, 1516, 1529, 1541, 1704, 2988, 2996, 3012, 3014, 3019, 3019, 3023, 3030, 3030, 3034, 3037, 3039, 3043, 3057, 3064, 3068, 3070, 3078, 3079, 3089, 3091, 3092, 3097, 3104, 3129, 3145
Zero-point energy: 1069.1 kJ/mol
Entropy at 298.15 K (vibrations below 60 cm^-1 counted as 60): 552.8 J/(mol K)
Rotational constants (GHz): 0.543, 0.267, 0.207

## C(=N/[C@@H]1CCCC[C@H]2[C@H]3CCC[C@@H]3[C@H]21)/N1CCOC1, C16H26N2O

Harmonic vibrations (cm^-1): 20, 44, 47, 82, 87, 107, 133, 135, 160, 206, 217, 225, 259, 301, 314, 351, 368, 387, 398, 443, 512, 545, 563, 587, 594, 635, 690, 707, 760, 782, 799, 811, 837, 846, 853, 859, 878, 912, 915, 931, 945, 959, 975, 977, 982, 987, 1000, 1026, 1033, 1064, 1081, 1088, 1094, 1110, 1111, 1117, 1124, 1152, 1168, 1170, 1174, 1186, 1192, 1222, 1226, 1237, 1241, 1250, 1252, 1255, 1272, 1281, 1286, 1295, 1302, 1307, 1318, 1323, 1326, 1328, 1348, 1363, 1374, 1376, 1391, 1395, 1397, 1406, 1413, 1420, 1433, 1441, 1489, 1489, 1492, 1504, 1506, 1515, 1517, 1517, 1526, 1541, 1705, 2983, 3001, 3005, 3016, 3017, 3021, 3036, 3039, 3043, 3048, 3052, 3052, 3056, 3063, 3065, 3072, 3074, 3080, 3091, 3092, 3097, 3103, 3103, 3118, 3127, 3141
Zero-point energy: 1070.0 kJ/mol
Entropy at 298.15 K (vibrations below 60 cm^-1 counted as 60): 554.8 J/(mol K)
Rotational constants (GHz): 0.503, 0.271, 0.211

## C#CC[C@@H]1CCC=C1C(C)=O, C10H12O

Harmonic vibrations (cm^-1): 51, 67, 98, 123, 132, 172, 191, 261, 305, 346, 386, 432, 491, 566, 620, 636, 647, 652, 747, 761, 828, 858, 890, 916, 943, 972, 994, 1020, 1049, 1056, 1094, 1104, 1176, 1218, 1240, 1274, 1290, 1306, 1336, 1342, 1370, 1387, 1418, 1477, 1479, 1484, 1487, 1502, 1669, 1724, 2170, 3044, 3048, 3049, 3060, 3074, 3083, 3100, 3113, 3122, 3164, 3195, 3463
Zero-point energy: 504.1 kJ/mol
Entropy at 298.15 K (vibrations below 60 cm^-1 counted as 60): 438.5 J/(mol K)
Rotational constants (GHz): 1.486, 0.916, 0.793